Computed enthalpies of isomers (isolated molecules, 298.15 K, ±0.19 kcal/mol)

**C5H8BrNO**

isomer: relative enthalpy (kcal/mol)
C=CCC/C(Br)=N\O: 2.7
C=CCC/C(Br)=N/O: 0.0

**C9H6N6O4**

O=[N+]([O-])/C(=N\c1c[nH]nn1)c1ccccc1[N+](=O)[O-]: 3.4
O=[N+]([O-])/C(=N/c1c[nH]nn1)c1ccccc1[N+](=O)[O-]: 0.0

**C4H5N3O2**

[N-]=[N+]=NC(=O)/C=C\CO: 0.9
[N-]=[N+]=NC(=O)/C=C/CO: 0.0